Computed reaction energies (gas phase, 298.15 K, ±0.8 kcal/mol):

reaction,type,reaction enthalpy (kcal/mol),ΔG (kcal/mol)
COc1c[nH]c(C=Cc2nc3c([nH]2)CCNC3)c1 + Br = COc1c[nH]c(C(Br)Cc2nc3c([nH]2)CCNC3)c1,addition of hydrogen bromide to the C=C bond,-9.1,1.7
COc1c[nH]c(C=Cc2nc3c([nH]2)CCNC3)c1 + Cl = COc1c[nH]c(C(Cl)Cc2nc3c([nH]2)CCNC3)c1,addition of hydrogen chloride to the C=C bond,-6.1,4.6
COc1c[nH]c(C=Cc2nc3c([nH]2)CCNC3)c1 + O[N+](=O)[O-] = COc1c[nH]c(C=Cc2nc3c([nH]2)CCNC3)c1[N+](=O)[O-] + O,nitration of the aromatic ring with nitric acid,-28.9,-26.9
COc1c[nH]c(C=Cc2nc3c([nH]2)CCNC3)c1 + Cl = COc1c[nH]c(CC(Cl)c2nc3c([nH]2)CCNC3)c1,addition of hydrogen chloride to the C=C bond,-4.7,5.7
COc1c[nH]c(Oc2ccccc2)n1 + ClCl = COc1c[nH]c(Oc2ccc(Cl)cc2)n1 + Cl,chlorination of the aromatic ring,-28.9,-28.4
COc1c[nH]c(Oc2ccccc2)n1 + ClCl = ClCOc1c[nH]c(Oc2ccccc2)n1 + Cl,chlorination of a saturated carbon,-31.6,-30.4
COc1c[nH]c(Oc2ccccc2)n1 + O[N+](=O)[O-] = COc1nc(Oc2ccccc2)[nH]c1[N+](=O)[O-] + O,nitration of the aromatic ring with nitric acid,-30.5,-28.6
COc1c[nH]c(Oc2ccccc2)n1 + O[N+](=O)[O-] = COc1c[nH]c(Oc2ccccc2[N+](=O)[O-])n1 + O,nitration of the aromatic ring with nitric acid,-26.8,-24.7
COc1c[nH]cc1C#N + O = COc1c[nH]cc1C(N)=O,addition of water to the C≡N bond,-20.5,-9.2
COc1c[nH]cc1C#N + C = C#N + COc1c[nH]cc1C,exchange of groups with methane,10.8,9.9
COc1c[nH]cc1C#N + O[N+](=O)[O-] = COc1c(C#N)c[nH]c1[N+](=O)[O-] + O,nitration of the aromatic ring with nitric acid,-26.5,-25.1
COc1c[nH]cc1C#N + O[N+](=O)[O-] = COc1c[nH]c([N+](=O)[O-])c1C#N + O,nitration of the aromatic ring with nitric acid,-25.7,-24.3
COc1c[nH]cc1NN + ClCl = COc1c[nH]c(Cl)c1NN + Cl,chlorination of the aromatic ring,-27.0,-26.7
COc1c[nH]cc1NN + O[N+](=O)[O-] = COc1c(NN)c[nH]c1[N+](=O)[O-] + O,nitration of the aromatic ring with nitric acid,-29.9,-28.2
COc1c[nH]cc1NN + ClCl = COc1c(NN)c[nH]c1Cl + Cl,chlorination of the aromatic ring,-26.1,-25.9
COc1c[nH]cc1NN + ClCl = NNc1c[nH]cc1OCCl + Cl,chlorination of a saturated carbon,-30.9,-29.9
COc1c[nH]nc1C#N + O = COc1c[nH]nc1C(N)=O,addition of water to the C≡N bond,-20.6,-9.5
COc1c[nH]nc1C#N + C = C#N + COc1c[nH]nc1C,exchange of groups with methane,5.4,4.5
COc1c[nH]nc1C#N + O[N+](=O)[O-] = COc1c(C#N)n[nH]c1[N+](=O)[O-] + O,nitration of the aromatic ring with nitric acid,-22.7,-21.3
COc1c[nH]nc1C#N + ClCl = N#Cc1n[nH]cc1OCCl + Cl,chlorination of a saturated carbon,-29.7,-28.9
COc1c[nH]nc1S(=O)(=O)NC(C)(c1cc[nH]c1)[N+](=O)[O-] + ClCl = COc1c[nH]nc1S(=O)(=O)NC(C)(c1c[nH]cc1Cl)[N+](=O)[O-] + Cl,chlorination of the aromatic ring,-26.2,-25.0
COc1c[nH]nc1S(=O)(=O)NC(C)(c1cc[nH]c1)[N+](=O)[O-] + O[N+](=O)[O-] = COc1c[nH]nc1S(=O)(=O)NC(C)(c1cc[nH]c1[N+](=O)[O-])[N+](=O)[O-] + O,nitration of the aromatic ring with nitric acid,-28.0,-25.4
COc1c[nH]nc1S(=O)(=O)NC(C)(c1cc[nH]c1)[N+](=O)[O-] + O[N+](=O)[O-] = COc1c(S(=O)(=O)NC(C)(c2cc[nH]c2)[N+](=O)[O-])n[nH]c1[N+](=O)[O-] + O,nitration of the aromatic ring with nitric acid,-22.4,-21.0
COc1c[nH]nc1S(=O)(=O)NC(C)(c1cc[nH]c1)[N+](=O)[O-] + 3 [H][H] = COc1c[nH]nc1S(=O)(=O)NC(C)(N)c1cc[nH]c1 + 2 O,reduction of the nitro group with hydrogen,-106.4,-103.6